Proton affinities, computed (gas phase, 298.15 K, from a machine-learned potential, ±2 kJ/mol)

OCc1nnc[nH]1

ion formed: atom | proton affinity (kJ/mol)
OCc1n[nH+]c[nH]1: N | 937.8
OCc1[nH]cn[nH+]1: N | 934.3

O=S(=O)(CCl)NCF

O=S(=[OH+])(CCl)NCF: O | 756.8

O=C(NC1CSCN1)NC1OCCS1

O=C(NC1CSC[NH2+]1)NC1OCCS1: N | 952.8
[OH+]=C(NC1CSCN1)NC1OCCS1: O | 949.5
O=C(NC1C[SH+]CN1)NC1OCCS1: S | 860.8

CN(C)CC=CCCc1ccccc1

C[NH+](C)CC=CCCc1ccccc1: N | 997.0

CN1CCC(C(N)=O)CC1=O

CN1CCC(C(N)=O)CC1=[OH+]: O | 942.9
CN1CCC(C(N)=[OH+])CC1=O: O | 900.6

OCCc1ccc(OC(NCc2ccccc2)c2cn[nH]c2)nn1

OCCc1ccc(OC(NCc2ccccc2)c2cn[nH]c2)n[nH+]1: N | 978.6
OCCc1ccc(OC([NH2+]Cc2ccccc2)c2cn[nH]c2)nn1: N | 970.8
OCCc1ccc(OC(NCc2ccccc2)c2cn[nH]c2)[nH+]n1: N | 966.8
OCCc1ccc(OC(NCc2ccccc2)c2c[nH][nH+]c2)nn1: N | 924.3